Computed heats of reaction (isolated molecules, 298.15 K, ±0.5 to 1.1 kcal/mol)

reaction: type, reaction enthalpy (kcal/mol), Gibbs energy of reaction (kcal/mol)
- CC(=O)c1cccc2c(Br)cnnc12 + O[N+](=O)[O-] -> CC(=O)c1ccc([N+](=O)[O-])c2c(Br)cnnc12 + O: nitration of the aromatic ring with nitric acid, -18.2, -16.8
- CC(=O)c1cccc2cc(Br)c(OC(=CO)C(C)(C)C)cc12 + Cl -> CC(=O)c1cccc2cc(Br)c(OC(Cl)(CO)C(C)(C)C)cc12: addition of hydrogen chloride to the C=C bond, -6.4, 5.0
- CC(=O)c1cccc2nc3c(cc12)C(C#N)CCC3 + C -> CC=O + Cc1cccc2nc3c(cc12)C(C#N)CCC3: exchange of groups with methane, 7.4, 4.9
- CC(=O)c1cccnc1C(=O)Nc1ccc(C=O)cc1 + C -> C=O + CC(=O)c1cccnc1C(=O)Nc1ccc(C)cc1: exchange of groups with methane, 13.5, 11.3
- CC(=O)c1ccnc(C=C(NN)c2ccncn2)c1 + Cl -> CC(=O)c1ccnc(C(Cl)C(NN)c2ccncn2)c1: addition of hydrogen chloride to the C=C bond, -2.8, 8.2
- CC(=O)c1ccnc(C=NO)n1 + CN -> CN=C(C)c1ccnc(C=NO)n1 + O: imine formation with methylamine, -3.4, -2.4
- CC(=O)c1ccncc1NC1(N)CCSC1 + ClCl -> CC(=O)c1ccncc1NC1(N)CSCC1Cl + Cl: chlorination of a saturated carbon, -29.9, -29.5
- CC(=O)c1ccnnc1 + ClCl -> CC(=O)c1ccnnc1Cl + Cl: chlorination of the aromatic ring, -25.8, -25.0
- CC(=O)c1ccnnn1 + [H][H] -> CC(O)c1ccnnn1: hydrogenation of the C=O bond, -15.2, -6.1
- CC(=O)c1ccsc1C(=O)NC1CC1 + CO -> COC(C)(O)c1ccsc1C(=O)NC1CC1: addition of methanol to the carbonyl group, -6.9, 6.7
- CC(=O)c1ccsc1C(OC#N)c1nc[nH]n1 + CO -> COC(C)(O)c1ccsc1C(OC#N)c1nc[nH]n1: addition of methanol to the carbonyl group, -7.5, 6.4
- CC(=O)c1ccsn1 + [H][H] -> CC(O)c1ccsn1: hydrogenation of the C=O bond, -13.4, -4.3